**Conformers (computed, isolated molecules, atoms numbered as in the SMILES, hydrogens last, ±0.004 eV)**

**O=C(O)[C@H]1C[C@H]2CCCS[C@@H]2C1**

conformer: shape | energy above the lowest (eV)
1: O1-C2-O3-H13 1°; O1-C2-C4-C5 -101°; C5 on C6 equatorial; C12 on C11 equatorial | 0.000
2: O1-C2-O3-H13 0°; O1-C2-C4-C5 109°; C5 on C6 equatorial; C12 on C11 equatorial | 0.032
3: O1-C2-O3-H13 -1°; O1-C2-C4-C5 -25° | 0.205
4: O1-C2-O3-H13 180°; O1-C2-C4-C5 -107°; C5 on C6 equatorial; C12 on C11 equatorial | 0.211

**O=C(O)[C@H]1C[C@@H]2CCCS[C@@H]2C1**

1: O1-C2-O3-H13 -1°; O1-C2-C4-C5 -13°; C5 on C6 axial; C12 on C11 equatorial | 0.000
2: O1-C2-O3-H13 -1°; O1-C2-C4-C5 -25°; C5 on C6 equatorial; C12 on C11 axial | 0.027
3: O1-C2-O3-H13 0°; O1-C2-C4-C5 -100° | 0.130
4: O1-C2-O3-H13 0°; O1-C2-C4-C5 -10° | 0.147
5: O1-C2-O3-H13 0°; O1-C2-C4-C5 -100° | 0.161

**O=C(O)[C@H]1C[C@H]2CCN[C@@H]2C1**

1: O1-C2-O3-H12 1°; O1-C2-C4-C5 -105° | 0.000
2: O1-C2-O3-H12 1°; O1-C2-C4-C5 -107° | 0.036
3: O1-C2-O3-H12 0°; O1-C2-C4-C5 107° | 0.042
4: O1-C2-O3-H12 179°; O1-C2-C4-C5 -111° | 0.204
5: O1-C2-O3-H12 -179°; O1-C2-C4-C5 -13° | 0.254

**O=C(O)[C@H]1C[C@@H]2CCN[C@H]2C1**

1: O1-C2-O3-H12 -1°; O1-C2-C4-C5 -11° | 0.000
2: O1-C2-O3-H12 1°; O1-C2-C4-C5 -94° | 0.020
3: O1-C2-O3-H12 0°; O1-C2-C4-C5 135° | 0.040
4: O1-C2-O3-H12 -178°; O1-C2-C4-C5 -2° | 0.203
5: O1-C2-O3-H12 179°; O1-C2-C4-C5 124° | 0.258

**O=C(O)[C@H]1C[C@H]2COC[C@@H]21**

1: O1-C2-O3-H11 0°; O1-C2-C4-C5 -43° | 0.000
2: O1-C2-O3-H11 179°; O1-C2-C4-C5 -104° | 0.215

**O=C(O)[C@H]1C[C@@H]2COC[C@H]21**

1: O1-C2-O3-H11 0°; O1-C2-C4-C5 0° | 0.000
2: O1-C2-O3-H11 -178°; O1-C2-C4-C5 11° | 0.196
3: O1-C2-O3-H11 179°; O1-C2-C4-C5 -105° | 0.229